Electron affinities of radicals, computed (gas phase, 298.15 K, ±0.4 kcal/mol)

radical: anion | electron affinity (kcal/mol)
C[C](C=O)CCS: C[C-](C=O)CCS | 44.6
CC(C=O)CC[S]: CC(C=O)CC[S-] | 55.0